**Computed enthalpies of homolysis of O=[N+]([O-])Cn1cnnn1 (isolated molecules, 298.15 K, ±0.02 eV)**

bond: radicals formed | enthalpy of homolysis (eV)
C-N: O=[N+][O-] + [CH2]n1cnnn1 | 2.192
C-N: [CH2][N+](=O)[O-] + C1=NN=N[N]1 | 4.021
C-H: O=[N+]([O-])[CH]n1cnnn1 + hydrogen atom ([H]) | 4.097
C-H: O=[N+]([O-])Cn1[c]nnn1 + hydrogen atom ([H]) | 5.266